Reaction enthalpies from bond strengths, calculated (isolated molecules, 298.15 K, bond dissociation enthalpies in kJ/mol, ±2 kJ/mol)

C=CC1CCOC1=O + hydrogen, [H][H] → O=C1CCCO1 + ethylene, C=C; broken C-C in C=CC1CCOC1=O 398.5, H-H in hydrogen, [H][H] 435.4; formed C-H in O=C1CCCO1 399.0, C-H in ethylene, C=C 462.1; ΔH 833.9 - 861.1 = -27.2 kJ/mol

C=CC1COC(=O)C1 + hydrogen chloride, Cl → C=CC1CC(=O)OC1Cl + hydrogen, [H][H]; broken C-H in C=CC1COC(=O)C1 408.8, Cl-H in hydrogen chloride, Cl 431.1; formed C-Cl in C=CC1CC(=O)OC1Cl 349.3, H-H in hydrogen, [H][H] 435.4; ΔH 839.9 - 784.7 = 55.2 kJ/mol

C=CC1COC(=O)C1C(F)F + hydrogen bromide, Br → FC(F)Br + C=CC1COC(=O)C1; broken C-C in C=CC1COC(=O)C1C(F)F 374.5, Br-H in hydrogen bromide, Br 364.7; formed C-Br in FC(F)Br 292.7, C-H in C=CC1COC(=O)C1 402.2; ΔH 739.2 - 694.9 = 44.3 kJ/mol

C=CC1COC(=O)C1c1ccncc1 + hydrogen sulfide, S → C=CC1COC(=O)C1S + pyridine, c1ccncc1; broken C-C in C=CC1COC(=O)C1c1ccncc1 409.0, S-H in hydrogen sulfide, S 380.5; formed C-S in C=CC1COC(=O)C1S 290.0, C-H in pyridine, c1ccncc1 468.2; ΔH 789.5 - 758.2 = 31.3 kJ/mol